Reaction enthalpies from bond strengths, computed (isolated molecules, 298.15 K, bond dissociation enthalpies in kJ/mol, ±2 kJ/mol):

CC=C=CC(C)(C)C + hydrogen bromide (Br) -> CC(C)(C)Br + C=C=CC; broken C-C in CC=C=CC(C)(C)C 321, Br-H in hydrogen bromide (Br) 365; formed C-Br in CC(C)(C)Br 297, C-H in C=C=CC 376; ΔH 686 - 673 = 13 kJ/mol